**Geometry of NNCc1c(/C=N/O)cc(C(N)=O)nc1N, C8H12N6O2 (calculated, gas phase, Å, at the energy minimum)**

28
NNCc1c(/C=N/O)cc(C(N)=O)nc1N C8H12N6O2
O 3.131 3.006 -0.917
H -1.357 -2.615 -0.584
H -1.208 -3.613 1.688
H 0.038 -2.722 1.118
H -0.325 0.440 -3.265
N -0.938 -2.684 1.398
C -1.946 -0.876 0.240
H 1.454 1.519 -2.006
C 1.464 1.656 0.116
N -1.778 -2.325 0.291
C 0.986 1.191 -1.090
N -0.573 0.105 2.549
N 3.007 3.011 1.351
H -2.487 -0.573 1.136
C -0.068 0.442 1.312
O -1.441 -1.510 -3.887
C -0.681 -0.057 0.135
H -1.878 -2.365 -3.875
H -2.580 -0.670 -0.619
C -0.099 0.306 -1.081
H 3.750 3.677 1.437
N 0.967 1.283 1.301
C 2.616 2.624 0.119
C -0.555 -0.167 -2.393
H 2.509 2.663 2.150
H -0.889 -0.854 2.616
N -1.150 -1.288 -2.541
H 0.030 0.394 3.300

Rotational constants (GHz): 0.741, 0.362, 0.256